Tautomers, calculated (isolated molecules, 298.15 K, from a machine-learned potential, ±1.5 kJ/mol)

tautomer A,tautomer B,ΔH (A to B) (kJ/mol),ΔG (A to B) (kJ/mol)
C=Cc1cc(N)n[nH]1,CC=C1CC(=N)N=N1,83.6,83.6
C=Cc1cc(N)n[nH]1,C=CC1=NN=C(N)C1,51.5,53.3
C=Cc1cc(N)n[nH]1,CC=C1C=C(N)N=N1,67.3,67.6